## Computed conformers (gas phase, atoms numbered as in the SMILES, hydrogens last, ±0.1 kcal/mol)

### C[C@]1(Cl)CCCCC[C@H]2CCCC[C@@H]21

| conformer | shape | energy above the lowest (kcal/mol) |
| --- | --- | --- |
| 1 | differs in other angles | 0.00 |
| 2 | C8 on C9 equatorial; C2 on C14 equatorial | 1.43 |
| 3 | differs in other angles | 2.30 |
| 4 | C8 on C9 equatorial; C2 on C14 equatorial | 3.14 |
| 5 | differs in other angles | 6.58 |

### C[C@]1(Cl)CCCCC[C@@H]2CCCC[C@H]21

| conformer | shape | energy above the lowest (kcal/mol) |
| --- | --- | --- |
| 1 | C8 on C9 equatorial; C2 on C14 equatorial | 0.00 |
| 2 | differs in other angles | 2.00 |
| 3 | differs in other angles | 2.13 |
| 4 | differs in other angles | 3.18 |
| 5 | differs in other angles | 4.22 |

### C[C@]1(Cl)CCCCC[C@@H]2CCCC[C@@H]21

| conformer | shape | energy above the lowest (kcal/mol) |
| --- | --- | --- |
| 1 | C8 on C9 axial; C2 on C14 equatorial | 0.00 |
| 2 | differs in other angles | 2.68 |
| 3 | differs in other angles | 3.50 |
| 4 | C8 on C9 equatorial; C2 on C14 axial | 3.71 |
| 5 | differs in other angles | 6.22 |

### CSC1CCCCCC1

| conformer | shape | energy above the lowest (kcal/mol) |
| --- | --- | --- |
| 1 | C1-S2-C3-C4 163° | 0.00 |
| 2 | C1-S2-C3-C4 56° | 0.53 |
| 3 | C1-S2-C3-C4 70° | 0.82 |
| 4 | C1-S2-C3-C4 56° | 1.00 |
| 5 | C1-S2-C3-C4 -167° | 2.94 |

### C=CCc1cccnc1CO

| conformer | shape | energy above the lowest (kcal/mol) |
| --- | --- | --- |
| 1 | C1-C2-C3-C4 2°; C2-C3-C4-C5 -94°; N8-C9-C10-O11 2°; C9-C10-O11-H22 -2°; hydrogen bond O11-H···N8 1.95 Å | 0.00 |
| 2 | C1-C2-C3-C4 -125°; C2-C3-C4-C5 -97°; N8-C9-C10-O11 1°; C9-C10-O11-H22 -1°; hydrogen bond O11-H···N8 1.95 Å | 0.29 |
| 3 | C1-C2-C3-C4 -121°; C2-C3-C4-C5 86°; N8-C9-C10-O11 -3°; C9-C10-O11-H22 3°; hydrogen bond O11-H···N8 1.95 Å | 0.64 |

### CC(=O)[C@]1(C)C[C@H](C#N)[C@@H](Cl)N[C@H]1Br

| conformer | shape | energy above the lowest (kcal/mol) |
| --- | --- | --- |
| 1 | C1-C2-C4-C5 -3°; C2 on C4 equatorial; C5 on C4 axial; C8 on C7 equatorial; Cl11 on C10 equatorial; Br14 on C13 equatorial | 0.00 |
| 2 | C1-C2-C4-C5 -3°; C2 on C4 equatorial; C5 on C4 axial; C8 on C7 equatorial; Cl11 on C10 equatorial; Br14 on C13 equatorial | 1.04 |
| 3 | C1-C2-C4-C5 -162°; C2 on C4 equatorial; C5 on C4 axial; C8 on C7 equatorial; Cl11 on C10 equatorial; Br14 on C13 equatorial | 1.25 |
| 4 | C1-C2-C4-C5 -163°; C2 on C4 equatorial; C5 on C4 axial; C8 on C7 equatorial; Cl11 on C10 equatorial; Br14 on C13 equatorial | 1.98 |